Conformers, calculated (gas phase, atoms numbered as in the SMILES, hydrogens last, machine-learned potential, ±0.004 eV):

**CC(C)[C@H]1C(=O)NC(=O)[C@H]1c1ccc(Cl)cc1**

| conformer | shape | ΔE (eV) |
| --- | --- | --- |
| 1 | C1-C2-C4-C5 76°; C8-C10-C11-C12 -166° | 0.000 |
| 2 | C1-C2-C4-C5 65°; C8-C10-C11-C12 70° | 0.024 |
| 3 | C1-C2-C4-C5 -60°; C8-C10-C11-C12 -157° | 0.093 |

**CC(C)[C@H]1C(=O)NC(=O)[C@@H]1c1ccc(Cl)cc1**

| conformer | shape | ΔE (eV) |
| --- | --- | --- |
| 1 | C1-C2-C4-C5 -59°; C8-C10-C11-C12 123° | 0.000 |
| 2 | C1-C2-C4-C5 -49°; C8-C10-C11-C12 -44° | 0.028 |
| 3 | C1-C2-C4-C5 63°; C8-C10-C11-C12 -67° | 0.049 |
| 4 | C1-C2-C4-C5 -180°; C8-C10-C11-C12 -70° | 0.051 |
| 5 | C1-C2-C4-C5 58°; C8-C10-C11-C12 -22° | 0.088 |

**O=C1NC(=O)[C@H](c2ccc([N+](=O)[O-])cc2)[C@H]1Cl**

| conformer | shape | ΔE (eV) |
| --- | --- | --- |
| 1 | C4-C6-C7-C8 -33°; C9-C10-N11-O12 -180° | 0.000 |
| 2 | C4-C6-C7-C8 -53°; C9-C10-N11-O12 0° | 0.029 |

**O=C(c1ccncc1S(=O)(=O)[C@H]1CCS1)[C@H]1CCCSC1**

| conformer | shape | ΔE (eV) |
| --- | --- | --- |
| 1 | O1-C2-C3-C4 -116°; C7-C8-S9-O10 -144°; C8-S9-C12-C13 -161°; O1-C2-C16-C17 -126°; C2 on C16 equatorial | 0.000 |
| 2 | O1-C2-C3-C4 -101°; C7-C8-S9-O10 -146°; C8-S9-C12-C13 -163°; O1-C2-C16-C17 75°; C2 on C16 equatorial | 0.075 |
| 3 | O1-C2-C3-C4 -67°; C7-C8-S9-O10 45°; C8-S9-C12-C13 -157°; O1-C2-C16-C17 -30°; C2 on C16 equatorial | 0.112 |

**CNC#Cc1c(C=O)cccc1NC**

| conformer | shape | ΔE (eV) |
| --- | --- | --- |
| 1 | C5-C6-C7-O8 -178°; C11-C12-N13-C14 -16° | 0.000 |
| 2 | C5-C6-C7-O8 179°; C11-C12-N13-C14 -17° | 0.019 |
| 3 | C5-C6-C7-O8 -1°; C11-C12-N13-C14 -17° | 0.023 |
| 4 | C5-C6-C7-O8 -2°; C11-C12-N13-C14 -16° | 0.055 |
| 5 | C5-C6-C7-O8 -179°; C11-C12-N13-C14 116° | 0.210 |

**O=[N+]([O-])COC(F)(F)F**

| conformer | shape | ΔE (eV) |
| --- | --- | --- |
| 1 | O1-N2-C4-O5 -6°; N2-C4-O5-C6 -93°; C4-O5-C6-F7 49° | 0.000 |
| 2 | O1-N2-C4-O5 -90°; N2-C4-O5-C6 -179°; C4-O5-C6-F7 -60° | 0.172 |